# Conformers of C(=N/c1cccc2[nH]ccc12)/c1ccon1, computed (isolated molecules, atoms numbered as in the SMILES, hydrogens last, machine-learned potential, ±0.1 kcal/mol)

conformer: shape | energy above the lowest (kcal/mol)
1: C1-N2-C3-C4 -99°; N2-C1-C12-C13 3° | 0.00
2: C1-N2-C3-C4 -95°; N2-C1-C12-C13 1° | 0.01
3: C1-N2-C3-C4 -95°; N2-C1-C12-C13 175° | 5.07